## Calculated vibrations of Cc1nccc(N(C)C)n1, C7H11N3 (gas phase, harmonic)

Frequencies (harmonic, cm-1): 20, 68, 98, 114, 138, 197, 230, 248, 360, 400, 444, 518, 551, 592, 642, 734, 782, 818, 899, 990, 997, 1000, 1055, 1070, 1089, 1134, 1143, 1166, 1220, 1246, 1300, 1318, 1400, 1414, 1444, 1458, 1464, 1485, 1490, 1494, 1502, 1513, 1522, 1555, 1604, 1638, 3007, 3017, 3052, 3091, 3109, 3127, 3145, 3165, 3172, 3173, 3236
Zero-point energy: 111.3 kcal/mol
Entropy at 298.15 K (vibrations below 60 cm^-1 counted as 60): 422.0 J/(mol K)
Rotational constants (GHz): 2.544, 1.022, 0.740